A distorted molecule, calculated forces (eV/Å, ±0.009) and positions (Å). Atoms in the order of the SMILES, hydrogens last

O=C(O)[C@@H]1C[C@H]1/C=C\OC(F)(F)F

Energy above the relaxed shape: 0.405 eV

{"atoms": ["O", "C", "O", "C", "C", "C", "C", "C", "O", "C", "F", "F", "F", "H", "H", "H", "H", "H", "H", "H"],
 "forces": [[-0.569, 0.186, -0.373], [1.419, -0.953, -0.403], [-0.028, -0.539, -0.339], [-0.829, 0.748, 0.312], [-1.272, -1.445, -1.839], [1.23, 1.818, 1.412], [-2.807, -1.499, -2.525], [-0.562, 1.494, 3.437], [0.933, 0.142, -0.254], [0.147, -1.427, 0.022], [0.804, 0.146, -0.393], [-0.576, 1.166, -0.136], [-0.605, -0.197, 0.608], [-0.173, 0.75, 0.598], [0.273, -0.263, 0.276], [0.325, 0.636, 0.469], [-0.011, -0.015, 1.302], [-0.704, -0.494, -0.911], [2.27, 0.129, -0.043], [0.734, -0.382, -1.22]],
 "positions": [[-0.109, 1.969, 3.052], [-0.611, 1.956, 1.948], [-1.342, 2.957, 1.439], [-0.388, 0.852, 0.948], [-0.336, -0.533, 1.524], [0.906, 0.04, 1.024], [1.617, -0.334, -0.188], [1.105, -0.829, -1.366], [-0.298, -0.927, -1.521], [-0.665, -1.509, -2.67], [-1.994, -1.55, -2.69], [-0.194, -2.803, -2.721], [-0.176, -0.902, -3.765], [-1.358, 3.614, 2.124], [-0.865, 1.021, -0.017], [-0.805, -1.328, 0.914], [-0.479, -0.628, 2.555], [1.576, 0.437, 1.833], [2.638, -0.24, -0.162], [1.693, -1.095, -2.181]]}